Conformers, computed (isolated molecules, atoms numbered as in the SMILES, hydrogens last, ±0.1 kcal/mol)

CC/C=N\CNC(C)=O:

conformer  shape                                                                     ΔE (kcal/mol)
1          C1-C2-C3-N4 122°; C3-N4-C5-N6 -116°; N4-C5-N6-C7 81°; C5-N6-C7-C8 -169°   0.00
2          C1-C2-C3-N4 179°; C3-N4-C5-N6 -177°; N4-C5-N6-C7 174°; C5-N6-C7-C8 -177°  0.48
3          C1-C2-C3-N4 104°; C3-N4-C5-N6 -175°; N4-C5-N6-C7 178°; C5-N6-C7-C8 179°   0.81

C#CCN(C(=O)O)C1CCC1:

conformer  shape                                                                    ΔE (kcal/mol)
1          C2-C3-N4-C5 102°; C3-N4-C5-O6 5°; N4-C5-O7-H15 -178°; C3-N4-C8-C9 -19°   0.00
2          C2-C3-N4-C5 96°; C3-N4-C5-O6 15°; N4-C5-O7-H15 -177°; C3-N4-C8-C9 -43°   0.09
3          C2-C3-N4-C5 -81°; C3-N4-C5-O6 161°; N4-C5-O7-H15 -179°; C3-N4-C8-C9 47°  0.19
4          C2-C3-N4-C5 95°; C3-N4-C5-O6 -173°; N4-C5-O7-H15 179°; C3-N4-C8-C9 90°   0.41
5          C2-C3-N4-C5 101°; C3-N4-C5-O6 9°; N4-C5-O7-H15 10°; C3-N4-C8-C9 -12°     6.74